Computed reaction energies (isolated molecules, 298.15 K, ±3 kJ/mol):

reaction	type	heat of reaction (kJ/mol)
CC1CN(CN)CCO1 + ClCl -> CC1CN(C(N)Cl)CCO1 + Cl	chlorination of a saturated carbon	-142.6
CC1CN(CN)CCO1 + ClCl -> CC1CN(CN)C(Cl)CO1 + Cl	chlorination of a saturated carbon	-134.4
CC1CN(Cl)CCO1 + ClCl -> CC1(Cl)CN(Cl)CCO1 + Cl	chlorination of a saturated carbon	-137.1
CC1CN(Cl)CCO1 + ClCl -> CC1OCCN(Cl)C1Cl + Cl	chlorination of a saturated carbon	-128.4